# Reaction enthalpies from bond strengths (calculated, isolated molecules, 298.15 K, bond dissociation enthalpies in kJ/mol, from a machine-learned potential, ±3 kJ/mol)

O=CCOC(=O)c1cccc(-c2ccccc2)c1 + C → CC(=O)c1cccc(-c2ccccc2)c1 + O=CCO: ΔH 47.6 kJ/mol
  broken: C-O in O=CCOC(=O)c1cccc(-c2ccccc2)c1 419.3, C-H in C 438.0
  formed: C-C in CC(=O)c1cccc(-c2ccccc2)c1 355.5, O-H in O=CCO 454.2

O=CCOC(=O)c1cccc(C(=O)O)c1 + S → O=C(O)c1cccc(C(=O)OCS)c1 + C=O: ΔH 37.8 kJ/mol
  broken: C-C in O=CCOC(=O)c1cccc(C(=O)O)c1 336.9, S-H in S 380.5
  formed: C-S in O=C(O)c1cccc(C(=O)OCS)c1 311.1, C-H in C=O 368.5